**Reaction enthalpies from bond strengths, calculated (gas phase, 298.15 K, bond dissociation enthalpies in kcal/mol, machine-learned potential, ±0.5 kcal/mol)**

C#CCN(C)C(=O)CC=O + Br -> C#CCN(C)C(=O)CBr + C=O: ΔH 13.6 kcal/mol
  broken: C-C in C#CCN(C)C(=O)CC=O 79.6, Br-H in Br 87.2
  formed: C-Br in C#CCN(C)C(=O)CBr 65.1, C-H in C=O 88.1

CCCl + S -> CCS + Cl: ΔH -1.7 kcal/mol
  broken: C-Cl in CCCl 84.7, S-H in S 90.9
  formed: C-S in CCS 74.3, Cl-H in Cl 103.0

CCOc1cnccn1 + ClCl -> CCOc1cncc(Cl)n1 + Cl: ΔH -30.0 kcal/mol
  broken: C-H in CCOc1cnccn1 108.1, Cl-Cl in ClCl 57.8
  formed: C-Cl in CCOc1cncc(Cl)n1 92.9, H-Cl in Cl 103.0